**Reaction enthalpies from bond strengths, computed (gas phase, 298.15 K, bond dissociation enthalpies in kcal/mol, ±0.5 kcal/mol)**

CC1(F)CCCCN1 + Cl → CCl + FC1CCCCN1
Broken: C-C in CC1(F)CCCCN1 91.2, Cl-H in Cl 103.0
Formed: C-Cl in CCl 83.6, C-H in FC1CCCCN1 97.3
ΔH = 194.2 - 180.9 = 13.3 kcal/mol